A relaxed molecule: calculated positions (Å); atoms in the order of the SMILES, hydrogens last

## CC(=O)N[C@H](C=O)C[SiH3]

20
CC(=O)N[C@H](C=O)C[SiH3]
C 0.982 -1.819 2.067
C 0.560 -0.571 1.338
O 1.115 0.503 1.502
N -0.458 -0.710 0.452
C -1.023 0.448 -0.190
C -2.462 0.149 -0.532
O -2.989 -0.922 -0.348
C -0.297 0.864 -1.477
Si 1.514 1.373 -1.330
H 1.035 -1.598 3.129
H 0.310 -2.657 1.898
H 1.981 -2.089 1.732
H -1.022 -1.544 0.445
H -1.005 1.289 0.511
H -3.010 0.980 -1.004
H -0.357 0.044 -2.199
H -0.827 1.712 -1.922
H 1.907 1.779 -2.699
H 2.369 0.242 -0.935
H 1.680 2.529 -0.437